# Deprotonation enthalpies, computed (isolated molecules, 298.15 K, machine-learned potential, ±0.6 kcal/mol)

## OCC=CCCO

{"ion_formed": "[O-]CC=CCCO", "atom": "O", "deprotonation_enthalpy_kcal_per_mol": 356.5}
{"ion_formed": "[O-]CCC=CCO", "atom": "O", "deprotonation_enthalpy_kcal_per_mol": 357.4}

## CNC1(C(F)(F)F)CC(N)(NC(C)=O)C([N+](=O)[O-])N1CN

{"ion_formed": "CNC1(C(F)(F)F)CC(N)(NC(C)=O)[C-]([N+](=O)[O-])N1CN", "atom": "C", "deprotonation_enthalpy_kcal_per_mol": 334.4}
{"ion_formed": "CNC1(C(F)(F)F)CC(N)([N-]C(C)=O)C([N+](=O)[O-])N1CN", "atom": "N", "deprotonation_enthalpy_kcal_per_mol": 340.0}
{"ion_formed": "[CH2-]C(=O)NC1(N)CC(NC)(C(F)(F)F)N(CN)C1[N+](=O)[O-]", "atom": "C", "deprotonation_enthalpy_kcal_per_mol": 355.3}
{"ion_formed": "CNC1(C(F)(F)F)CC([NH-])(NC(C)=O)C([N+](=O)[O-])N1CN", "atom": "N", "deprotonation_enthalpy_kcal_per_mol": 358.9}
{"ion_formed": "CNC1(C(F)(F)F)CC(N)(NC(C)=O)C([N+](=O)[O-])N1C[NH-]", "atom": "N", "deprotonation_enthalpy_kcal_per_mol": 361.1}
{"ion_formed": "C[N-]C1(C(F)(F)F)CC(N)(NC(C)=O)C([N+](=O)[O-])N1CN", "atom": "N", "deprotonation_enthalpy_kcal_per_mol": 362.7}

## C#CNNC1(O)c2nc(Nc3nnc(Cl)s3)sc2C1(F)C(O)Cl

{"ion_formed": "C#CNNC1(O)c2nc([N-]c3nnc(Cl)s3)sc2C1(F)C(O)Cl", "atom": "N", "deprotonation_enthalpy_kcal_per_mol": 313.4}
{"ion_formed": "C#CNNC1([O-])c2nc(Nc3nnc(Cl)s3)sc2C1(F)C(O)Cl", "atom": "O", "deprotonation_enthalpy_kcal_per_mol": 324.7}
{"ion_formed": "C#C[N-]NC1(O)c2nc(Nc3nnc(Cl)s3)sc2C1(F)C(O)Cl", "atom": "N", "deprotonation_enthalpy_kcal_per_mol": 327.1}
{"ion_formed": "[C-]#CNNC1(O)c2nc(Nc3nnc(Cl)s3)sc2C1(F)C(O)Cl", "atom": "C", "deprotonation_enthalpy_kcal_per_mol": 350.0}

## CCC1C(=O)NC1CO

{"ion_formed": "CCC1C(=O)[N-]C1CO", "atom": "N", "deprotonation_enthalpy_kcal_per_mol": 350.5}
{"ion_formed": "CCC1C(=O)NC1C[O-]", "atom": "O", "deprotonation_enthalpy_kcal_per_mol": 364.3}
{"ion_formed": "CC[C-]1C(=O)NC1CO", "atom": "C", "deprotonation_enthalpy_kcal_per_mol": 368.3}

## CP(CCCO)NS(=O)(=O)C1(N)CCN1C#N

{"ion_formed": "CP(CCCO)[N-]S(=O)(=O)C1(N)CCN1C#N", "atom": "N", "deprotonation_enthalpy_kcal_per_mol": 325.6}

## CC(=O)NC(=O)NCCO

{"ion_formed": "CC(=O)[N-]C(=O)NCCO", "atom": "N", "deprotonation_enthalpy_kcal_per_mol": 340.0}
{"ion_formed": "CC(=O)NC(=O)[N-]CCO", "atom": "N", "deprotonation_enthalpy_kcal_per_mol": 344.5}
{"ion_formed": "[CH2-]C(=O)NC(=O)NCCO", "atom": "C", "deprotonation_enthalpy_kcal_per_mol": 352.4}
{"ion_formed": "CC(=O)NC(=O)NCC[O-]", "atom": "O", "deprotonation_enthalpy_kcal_per_mol": 362.1}